# Computed vibrations (isolated molecules, harmonic)

## O=C(O)[C@H]1CC[C@@H](S(=O)(=O)Nc2ccccc2)CC1, C13H17NO4S

Harmonic vibrations (cm^-1): 24, 37, 51, 55, 64, 130, 150, 168, 187, 213, 259, 288, 290, 308, 341, 370, 399, 412, 418, 439, 480, 503, 523, 541, 545, 577, 603, 624, 633, 658, 706, 738, 758, 784, 807, 831, 849, 854, 870, 917, 928, 931, 936, 956, 987, 1005, 1019, 1033, 1049, 1060, 1095, 1104, 1111, 1116, 1152, 1172, 1176, 1198, 1205, 1212, 1226, 1250, 1286, 1303, 1314, 1323, 1324, 1337, 1348, 1370, 1380, 1386, 1390, 1398, 1422, 1435, 1484, 1498, 1500, 1505, 1512, 1532, 1639, 1649, 1802, 3026, 3038, 3041, 3050, 3055, 3060, 3105, 3114, 3115, 3117, 3177, 3187, 3196, 3208, 3229, 3582, 3769
Zero-point energy: 185.2 kcal/mol
Entropy at 298.15 K (vibrations below 60 cm^-1 counted as 60): 551.6 J/(mol K)
Rotational constants (GHz): 0.417, 0.371, 0.243

## O=C(O)[C@H]1CC[C@H](S(=O)(=O)Nc2ccccc2)CC1, C13H17NO4S

Harmonic vibrations (cm^-1): 24, 24, 31, 49, 64, 114, 138, 161, 171, 219, 226, 246, 271, 303, 318, 357, 390, 413, 416, 454, 467, 497, 510, 534, 546, 600, 611, 625, 645, 658, 707, 746, 766, 776, 808, 832, 848, 858, 904, 914, 922, 928, 938, 987, 993, 1006, 1018, 1038, 1051, 1057, 1079, 1105, 1121, 1127, 1154, 1174, 1185, 1189, 1202, 1244, 1247, 1253, 1274, 1304, 1313, 1316, 1319, 1338, 1348, 1374, 1377, 1382, 1390, 1397, 1432, 1438, 1490, 1496, 1502, 1509, 1511, 1534, 1641, 1652, 1813, 3027, 3036, 3040, 3043, 3049, 3051, 3090, 3100, 3103, 3111, 3169, 3189, 3199, 3212, 3226, 3582, 3768
Zero-point energy: 185.0 kcal/mol
Entropy at 298.15 K (vibrations below 60 cm^-1 counted as 60): 560.5 J/(mol K)
Rotational constants (GHz): 0.529, 0.204, 0.169

## CC(=O)O/C=C/[C@@H](O)C(F)(F)F, C6H7F3O3

Harmonic vibrations (cm^-1): 29, 49, 59, 82, 99, 117, 197, 235, 257, 273, 331, 349, 384, 442, 499, 512, 578, 596, 602, 658, 714, 841, 882, 924, 974, 1012, 1072, 1100, 1106, 1163, 1184, 1219, 1249, 1262, 1288, 1324, 1339, 1391, 1412, 1445, 1480, 1487, 1740, 1827, 3038, 3068, 3143, 3187, 3205, 3222, 3825
Zero-point energy: 83.6 kcal/mol
Entropy at 298.15 K (vibrations below 60 cm^-1 counted as 60): 472.3 J/(mol K)
Rotational constants (GHz): 2.163, 0.358, 0.349

## CC(=O)O/C=C\[C@@H](O)C(F)(F)F, C6H7F3O3

Harmonic vibrations (cm^-1): 21, 34, 58, 84, 110, 118, 197, 231, 246, 289, 332, 393, 414, 465, 496, 556, 584, 594, 632, 666, 719, 781, 873, 940, 968, 996, 1051, 1072, 1116, 1130, 1174, 1216, 1240, 1252, 1279, 1323, 1376, 1402, 1411, 1453, 1480, 1487, 1736, 1829, 3062, 3068, 3143, 3187, 3216, 3244, 3832
Zero-point energy: 83.7 kcal/mol
Entropy at 298.15 K (vibrations below 60 cm^-1 counted as 60): 468.5 J/(mol K)
Rotational constants (GHz): 1.790, 0.452, 0.426

## CC(=O)CNC(C)=O, C5H9NO2

Harmonic vibrations (cm^-1): 3, 30, 43, 98, 129, 183, 278, 323, 456, 464, 495, 605, 629, 643, 836, 865, 948, 1011, 1018, 1062, 1093, 1177, 1213, 1252, 1272, 1380, 1404, 1414, 1473, 1482, 1486, 1487, 1499, 1550, 1739, 1778, 3031, 3049, 3058, 3060, 3120, 3148, 3148, 3170, 3627
Zero-point energy: 87.5 kcal/mol
Entropy at 298.15 K (vibrations below 60 cm^-1 counted as 60): 411.3 J/(mol K)
Rotational constants (GHz): 5.151, 1.002, 0.852

## OCCC/C=N\O, C4H9NO2

Harmonic vibrations (cm^-1): 71, 148, 175, 211, 310, 354, 411, 488, 533, 593, 657, 810, 843, 899, 909, 923, 1025, 1053, 1107, 1128, 1205, 1223, 1302, 1330, 1353, 1386, 1387, 1417, 1442, 1482, 1503, 1514, 1711, 3017, 3035, 3067, 3090, 3100, 3128, 3170, 3789, 3847
Zero-point energy: 86.0 kcal/mol
Entropy at 298.15 K (vibrations below 60 cm^-1 counted as 60): 357.9 J/(mol K)
Rotational constants (GHz): 3.639, 2.182, 1.596